Calculated heats of reaction (gas phase, 298.15 K, ±0.03 eV):

{"reaction": "C=C(C)C1C=CCCC1C(=C)C + methane (C) -> C=C(C)C1C=CCCC1C + propene (C=CC)", "heat_of_reaction_ev": 0.230, "delta_g_ev": 0.129}
{"reaction": "C=C(C)C1C=CCCC1C(=C)C + bromine (BrBr) -> C=C(C)C1C=CCCC1C(C)(Br)CBr", "heat_of_reaction_ev": -1.155, "delta_g_ev": -0.603}
{"reaction": "C=C(C)C1C=CCCC1C(=C)C + bromine (BrBr) -> C=C(C)C1CCC(Br)C(Br)C1C(=C)C", "heat_of_reaction_ev": -1.265, "delta_g_ev": -0.739}
{"reaction": "C=C(C)C1C=CCCC1C(=C)C + hydrogen ([H][H]) -> C=C(C)C1CCC=CC1C(C)C", "heat_of_reaction_ev": -1.185, "delta_g_ev": -0.805}